Enthalpies of isomers (computed, gas phase, 298.15 K)

C4H4F4O3 (±0.5 kcal/mol):

{"isomer": "O=C(OCF)OCC(F)(F)F", "delta_h_relative_to_the_lowest_isomer_listed_kcal_per_mol": 0.0}
{"isomer": "O=C(OCC(F)(F)F)[C@H](O)F", "delta_h_relative_to_the_lowest_isomer_listed_kcal_per_mol": 1.4}
{"isomer": "O=C(OCF)[C@H](O)C(F)(F)F", "delta_h_relative_to_the_lowest_isomer_listed_kcal_per_mol": 4.4}

C4H8N2O3S (±0.2 kcal/mol):

{"isomer": "C/N=C(\\C[S@](C)=O)[N+](=O)[O-]", "delta_h_relative_to_the_lowest_isomer_listed_kcal_per_mol": 0.0}
{"isomer": "C/N=C(/C[S@](C)=O)[N+](=O)[O-]", "delta_h_relative_to_the_lowest_isomer_listed_kcal_per_mol": 0.8}

C6H9BO5 (±0.2 kcal/mol):

{"isomer": "O=C(O)[C@H]1CC[C@H](B(O)O)C1=O", "delta_h_relative_to_the_lowest_isomer_listed_kcal_per_mol": 0.0}
{"isomer": "O=C(O)[C@H]1CC[C@@H](B(O)O)C1=O", "delta_h_relative_to_the_lowest_isomer_listed_kcal_per_mol": 0.3}

C6H10N2Si (±0.4 kcal/mol):

{"isomer": "C=CCc1cc([SiH3])n[nH]1", "delta_h_relative_to_the_lowest_isomer_listed_kcal_per_mol": 0.0}
{"isomer": "[SiH3]c1cc(C2CC2)[nH]n1", "delta_h_relative_to_the_lowest_isomer_listed_kcal_per_mol": 6.2}